## Acidities (calculated, isolated molecules, 298.15 K, machine-learned potential, ±0.02 eV)

### CCCC=COS(C)(=O)=O

ion formed: atom, deprotonation enthalpy (eV)
[CH2-]S(=O)(=O)OC=CCCC: C, 15.497

### O=C(O)CC=CC1CC1

O=C([O-])CC=CC1CC1: O, 14.885
O=C(O)[CH-]C=CC1CC1: C, 15.342

### C#CC1CCCC1SC

[C-]#CC1CCCC1SC: C, 16.272

### CSCC(=O)OCBr

CS[CH-]C(=O)OCBr: C, 15.055

### ON=Cc1cnon1

[O-]N=Cc1cnon1: O, 14.778